Enthalpies of homolysis (calculated, isolated molecules, 298.15 K, machine-learned potential, ±0.5 kcal/mol)

CC(CCl)Cc1nnsn1:

| bond | radicals formed | enthalpy of homolysis (kcal/mol) |
| --- | --- | --- |
| C-C | C[CH]CCl + [CH2]c1nnsn1 | 78.2 |
| C-Cl | [CH2]C(C)Cc1nnsn1 + chlorine atom ([Cl]) | 85.2 |
| C-C | C[CH]Cc1nnsn1 + [CH2]Cl | 88.1 |
| C-C | methyl radical ([CH3]) + ClC[CH]Cc1nnsn1 | 89.1 |
| C-H | CC([CH]c1nnsn1)CCl + hydrogen atom ([H]) | 90.9 |
| C-H | C[C](CCl)Cc1nnsn1 + hydrogen atom ([H]) | 96.0 |
| C-H | CC([CH]Cl)Cc1nnsn1 + hydrogen atom ([H]) | 98.0 |
| C-H | [CH2]C(CCl)Cc1nnsn1 + hydrogen atom ([H]) | 102.0 |
| C-C | [CH2]C(C)CCl + [c]1nnsn1 | 110.6 |

CN=C(CC#N)CC(C)(C)C:

| bond | radicals formed | enthalpy of homolysis (kcal/mol) |
| --- | --- | --- |
| C-N | methyl radical ([CH3]) + CC(C)(C)CC(=[N])CC#N | 73.2 |
| C-C | [CH2]C(CC#N)=NC + tert-butyl radical (C[C](C)C) | 75.0 |
| C-C | CN=[C]CC(C)(C)C + [CH2]C#N | 77.6 |
| C-H | CN=C([CH]C#N)CC(C)(C)C + hydrogen atom ([H]) | 84.3 |
| C-C | CN=C(CC#N)C[C](C)C + methyl radical ([CH3]) | 85.8 |
| C-H | [CH2]N=C(CC#N)CC(C)(C)C + hydrogen atom ([H]) | 87.4 |
| C-C | CN=[C]CC#N + [CH2]C(C)(C)C | 88.4 |
| C-H | CN=C([CH]C(C)(C)C)CC#N + hydrogen atom ([H]) | 89.6 |
| C-H | [CH2]C(C)(C)CC(CC#N)=NC + hydrogen atom ([H]) | 101.0 |
| C-C | [CH2]C(CC(C)(C)C)=NC + [C]#N | 108.9 |